Bond lengths and angles, calculated (isolated molecules, atoms numbered as in the SMILES, hydrogens last):

CS(=O)(=O)[C@@H]1C(=O)N[C@@H]1N:

{"bond": "C1-S2", "length_angstrom": 1.760}
{"bond": "S2=O3", "length_angstrom": 1.433}
{"bond": "S2=O4", "length_angstrom": 1.437}
{"bond": "S2-C5", "length_angstrom": 1.771}
{"bond": "C5-C6", "length_angstrom": 1.541}
{"bond": "C6=O7", "length_angstrom": 1.202}
{"bond": "C6-N8", "length_angstrom": 1.359}
{"bond": "N8-C9", "length_angstrom": 1.462}
{"bond": "C9-N10", "length_angstrom": 1.424}
{"bond": "C9-C5", "length_angstrom": 1.579}

{"angle": "C1-S2-O3", "value_degrees": 109.6}
{"angle": "C1-S2-O4", "value_degrees": 108.2}
{"angle": "C1-S2-C5", "value_degrees": 102.3}
{"angle": "O3-S2-O4", "value_degrees": 119.6}
{"angle": "O3-S2-C5", "value_degrees": 108.0}
{"angle": "O4-S2-C5", "value_degrees": 107.7}
{"angle": "S2-C5-C6", "value_degrees": 114.3}
{"angle": "S2-C5-C9", "value_degrees": 115.4}
{"angle": "C6-C5-C9", "value_degrees": 85.5}
{"angle": "C5-C6-O7", "value_degrees": 134.5}
{"angle": "C5-C6-N8", "value_degrees": 91.2}
{"angle": "O7-C6-N8", "value_degrees": 134.3}
{"angle": "C6-N8-C9", "value_degrees": 97.3}
{"angle": "N8-C9-N10", "value_degrees": 113.4}

CS(=O)(=O)[C@@H]1C(=O)N[C@H]1N:

{"bond": "C1-S2", "length_angstrom": 1.760}
{"bond": "S2=O3", "length_angstrom": 1.434}
{"bond": "S2=O4", "length_angstrom": 1.434}
{"bond": "S2-C5", "length_angstrom": 1.772}
{"bond": "C5-C6", "length_angstrom": 1.541}
{"bond": "C6=O7", "length_angstrom": 1.201}
{"bond": "C6-N8", "length_angstrom": 1.361}
{"bond": "N8-C9", "length_angstrom": 1.463}
{"bond": "C9-N10", "length_angstrom": 1.427}
{"bond": "C9-C5", "length_angstrom": 1.567}

{"angle": "C1-S2-O3", "value_degrees": 108.7}
{"angle": "C1-S2-O4", "value_degrees": 109.4}
{"angle": "C1-S2-C5", "value_degrees": 103.0}
{"angle": "O3-S2-O4", "value_degrees": 119.9}
{"angle": "O3-S2-C5", "value_degrees": 107.0}
{"angle": "O4-S2-C5", "value_degrees": 107.7}
{"angle": "S2-C5-C6", "value_degrees": 114.5}
{"angle": "S2-C5-C9", "value_degrees": 113.6}
{"angle": "C6-C5-C9", "value_degrees": 85.5}
{"angle": "C5-C6-O7", "value_degrees": 134.8}
{"angle": "C5-C6-N8", "value_degrees": 91.1}
{"angle": "O7-C6-N8", "value_degrees": 134.1}
{"angle": "C6-N8-C9", "value_degrees": 96.6}
{"angle": "N8-C9-N10", "value_degrees": 113.3}

CS(=O)(=O)[C@@H]1C(=O)N[C@@H]1OC(F)(F)F:

{"bond": "C1-S2", "length_angstrom": 1.760}
{"bond": "S2=O3", "length_angstrom": 1.430}
{"bond": "S2=O4", "length_angstrom": 1.429}
{"bond": "S2-C5", "length_angstrom": 1.786}
{"bond": "C5-C6", "length_angstrom": 1.550}
{"bond": "C6=O7", "length_angstrom": 1.193}
{"bond": "C6-N8", "length_angstrom": 1.376}
{"bond": "N8-C9", "length_angstrom": 1.440}
{"bond": "C9-O10", "length_angstrom": 1.422}
{"bond": "O10-C11", "length_angstrom": 1.347}
{"bond": "C11-F12", "length_angstrom": 1.342}
{"bond": "C11-F13", "length_angstrom": 1.331}
{"bond": "C11-F14", "length_angstrom": 1.314}
{"bond": "C9-C5", "length_angstrom": 1.544}

{"angle": "C1-S2-O3", "value_degrees": 109.5}
{"angle": "C1-S2-O4", "value_degrees": 108.2}
{"angle": "C1-S2-C5", "value_degrees": 105.0}
{"angle": "O3-S2-O4", "value_degrees": 120.7}
{"angle": "O3-S2-C5", "value_degrees": 107.3}
{"angle": "O4-S2-C5", "value_degrees": 105.0}
{"angle": "S2-C5-C6", "value_degrees": 119.5}
{"angle": "S2-C5-C9", "value_degrees": 122.0}
{"angle": "C6-C5-C9", "value_degrees": 85.4}
{"angle": "C5-C6-O7", "value_degrees": 136.4}
{"angle": "C5-C6-N8", "value_degrees": 90.1}
{"angle": "O7-C6-N8", "value_degrees": 133.5}
{"angle": "C6-N8-C9", "value_degrees": 96.3}
{"angle": "N8-C9-O10", "value_degrees": 113.7}